Conformers of O=C(Nc1n[nH]c2cnncc12)c1nnon1 (computed, isolated molecules, atoms numbered as in the SMILES, hydrogens last, machine-learned potential, ±0.4 kJ/mol)

conformer  shape                                                   relative energy (kJ/mol)
1          O1-C2-N3-C4 0°; C2-N3-C4-N5 -180°; O1-C2-C13-N14 -180°  0.0
2          O1-C2-N3-C4 0°; C2-N3-C4-N5 -1°; O1-C2-C13-N14 -180°    19.4
3          O1-C2-N3-C4 161°; C2-N3-C4-N5 -38°; O1-C2-C13-N14 141°  22.7